Enthalpies of isomers of C3H5F2NO (computed, gas phase, 298.15 K, ±0.7 kJ/mol)

isomer: relative enthalpy (kJ/mol)
N[C@@H]1O[C@H]1C(F)F: 0
N[C@@H]1O[C@@H]1C(F)F: 5